A distorted molecule, calculated positions (Å) and forces (eV/Å, ±0.009). Atoms in the order of the SMILES, hydrogens last

## CC(=O)C/N=C\C=C\c1ccc(F)cc1

Energy above the relaxed shape: 0.464 eV

{"atoms": ["C", "C", "O", "C", "N", "C", "C", "C", "C", "C", "C", "C", "F", "C", "C", "H", "H", "H", "H", "H", "H", "H", "H", "H", "H", "H", "H"],
 "positions": [[-2.316, 3.606, -1.432], [-2.166, 2.113, -1.388], [-2.559, 1.488, -0.553], [-1.412, 1.477, -2.549], [-0.015, 1.914, -2.52], [0.773, 1.316, -1.705], [0.466, 0.256, -0.756], [1.439, -0.279, 0.003], [1.276, -1.322, 1.013], [0.017, -1.756, 1.448], [-0.1, -2.758, 2.397], [1.054, -3.323, 2.915], [0.941, -4.292, 3.835], [2.315, -2.918, 2.522], [2.414, -1.911, 1.57], [-2.718, 3.973, -0.495], [-1.351, 4.065, -1.65], [-2.989, 3.87, -2.25], [-1.528, 0.396, -2.483], [-1.842, 1.822, -3.489], [1.809, 1.654, -1.715], [-0.56, -0.068, -0.65], [2.453, 0.083, -0.141], [-0.879, -1.297, 1.054], [-1.064, -3.098, 2.744], [3.188, -3.38, 2.955], [3.393, -1.58, 1.247]],
 "forces": [[0.117, 0.417, -0.32], [3.399, 5.397, -7.193], [-3.775, -5.93, 7.959], [0.29, 0.144, -0.458], [-0.058, -0.045, -0.022], [0.049, 0.029, -0.025], [0.017, -0.018, 0.021], [-0.015, 0.015, -0.005], [-0.031, 0.012, -0.02], [0.024, 0.011, -0.016], [-0.02, -0.002, 0.018], [0.021, -0.007, 0.008], [-0.005, -0.004, 0.002], [-0.027, 0.016, -0.016], [0.027, -0.01, 0.004], [-0.004, -0.008, 0.038], [-0.033, 0.036, 0.006], [0.008, 0.031, 0.012], [-0.011, -0.016, 0.021], [0.021, -0.021, -0.047], [-0.01, -0.009, 0.014], [0.012, -0.009, -0.001], [0.0, -0.004, 0.001], [0.001, -0.012, 0.006], [0.002, -0.002, 0.002], [0.013, -0.009, 0.008], [-0.01, -0.001, 0.006]]}